Conformers (calculated, gas phase, atoms numbered as in the SMILES, hydrogens last, ±0.1 kcal/mol):

C#C[C@@H]1CO[C@@H](S(C)(=O)=O)C1

conformer: shape; relative energy (kcal/mol)
- 1: O5-C6-S7-C8 -54°; 0.00
- 2: O5-C6-S7-C8 -57°; 0.21
- 3: O5-C6-S7-C8 49°; 4.07
- 4: O5-C6-S7-C8 -170°; 4.29
- 5: O5-C6-S7-C8 -179°; 4.57

C#C[C@@H]1CO[C@H](S(C)(=O)=O)C1

- 1: O5-C6-S7-C8 56°; 0.00
- 2: O5-C6-S7-C8 -49°; 3.16
- 3: O5-C6-S7-C8 -52°; 3.69
- 4: O5-C6-S7-C8 50°; 3.77
- 5: O5-C6-S7-C8 -180°; 4.12

C#C[C@@H]1CO[C@H](S)C1

- 1: O5-C6-S7-H14 64°; 0.00
- 2: O5-C6-S7-H14 -77°; 1.59
- 3: O5-C6-S7-H14 -69°; 2.21
- 4: O5-C6-S7-H14 -162°; 2.57